## Calculated conformers (isolated molecules, atoms numbered as in the SMILES, hydrogens last, ±0.4 kJ/mol)

### ON[C@@H]1CC[C@H]2[C@@H]1CN[C@@H]1CCC[C@@H]21

| conformer | shape | relative energy (kJ/mol) |
| --- | --- | --- |
| 1 | H15-O1-N2-C3 -125°; O1-N2-C3-C4 -165°; C5 on C6 axial; C3 on C7 equatorial; C11 on C10 equatorial; C13 on C14 equatorial | 0.0 |
| 2 | H15-O1-N2-C3 125°; O1-N2-C3-C4 173°; C5 on C6 axial; C3 on C7 equatorial; C11 on C10 equatorial; C13 on C14 equatorial | 0.8 |
| 3 | H15-O1-N2-C3 124°; O1-N2-C3-C4 -73°; C5 on C6 axial; C3 on C7 equatorial; C11 on C10 equatorial; C13 on C14 equatorial | 2.1 |
| 4 | H15-O1-N2-C3 -96°; O1-N2-C3-C4 -172°; hydrogen bond O1-H···N9 1.89 Å | 3.2 |
| 5 | H15-O1-N2-C3 -125°; O1-N2-C3-C4 -57°; C5 on C6 axial; C3 on C7 equatorial; C11 on C10 equatorial; C13 on C14 equatorial | 4.8 |

### ON[C@@H]1CC[C@@H]2CC[C@H](C(F)F)[C@@H]2c2cc(O)ncc21

| conformer | shape | relative energy (kJ/mol) |
| --- | --- | --- |
| 1 | H21-O1-N2-C3 127°; O1-N2-C3-C4 -71°; C8-C9-C10-F11 58°; C15-C16-O17-H37 -180° | 0.0 |
| 2 | H21-O1-N2-C3 126°; O1-N2-C3-C4 -68°; C8-C9-C10-F11 62°; C15-C16-O17-H37 -180° | 3.7 |
| 3 | H21-O1-N2-C3 124°; O1-N2-C3-C4 -178°; C8-C9-C10-F11 61°; C15-C16-O17-H37 180° | 4.7 |
| 4 | H21-O1-N2-C3 -126°; O1-N2-C3-C4 66°; C8-C9-C10-F11 178°; C15-C16-O17-H37 -180° | 7.1 |
| 5 | H21-O1-N2-C3 126°; O1-N2-C3-C4 -172°; C8-C9-C10-F11 -51°; C15-C16-O17-H37 179° | 10.5 |

### ON[C@@H]1CC[C@@H]2CC[C@H](C(F)F)[C@H]2c2cc(O)ncc21

| conformer | shape | relative energy (kJ/mol) |
| --- | --- | --- |
| 1 | H21-O1-N2-C3 -120°; O1-N2-C3-C4 -161°; C8-C9-C10-F11 -59°; C15-C16-O17-H37 -179° | 0.0 |
| 2 | H21-O1-N2-C3 -126°; O1-N2-C3-C4 -46°; C8-C9-C10-F11 -58°; C15-C16-O17-H37 -179° | 10.0 |
| 3 | H21-O1-N2-C3 -124°; O1-N2-C3-C4 -46°; C8-C9-C10-F11 -176°; C15-C16-O17-H37 -179° | 12.5 |

### ON[C@@H]1CC[C@H]2CC[C@@H](C(F)F)[C@@H]2c2cc(O)ncc21

| conformer | shape | relative energy (kJ/mol) |
| --- | --- | --- |
| 1 | H21-O1-N2-C3 -121°; O1-N2-C3-C4 -161°; C8-C9-C10-F11 59°; C15-C16-O17-H37 -180° | 0.0 |
| 2 | H21-O1-N2-C3 -124°; O1-N2-C3-C4 -61°; C8-C9-C10-F11 57°; C15-C16-O17-H37 179° | 1.8 |
| 3 | H21-O1-N2-C3 129°; O1-N2-C3-C4 -74°; C8-C9-C10-F11 -61°; C15-C16-O17-H37 180° | 2.7 |
| 4 | H21-O1-N2-C3 -123°; O1-N2-C3-C4 60°; C8-C9-C10-F11 59°; C15-C16-O17-H37 -180° | 5.0 |
| 5 | H21-O1-N2-C3 -119°; O1-N2-C3-C4 -161°; C8-C9-C10-F11 -179°; C15-C16-O17-H37 180° | 7.0 |

### ON[C@@H]1CC[C@@H]2CC[C@@H]2CNC1

| conformer | shape | relative energy (kJ/mol) |
| --- | --- | --- |
| 1 | H13-O1-N2-C3 -129°; O1-N2-C3-C4 -161° | 0.0 |
| 2 | H13-O1-N2-C3 -124°; O1-N2-C3-C4 75° | 3.7 |
| 3 | H13-O1-N2-C3 126°; O1-N2-C3-C4 -179° | 4.6 |
| 4 | H13-O1-N2-C3 123°; O1-N2-C3-C4 -74° | 5.2 |
| 5 | H13-O1-N2-C3 125°; O1-N2-C3-C4 -176° | 5.8 |

### ON[C@@H]1CC[C@@H]2CC[C@H]2CNC1

| conformer | shape | relative energy (kJ/mol) |
| --- | --- | --- |
| 1 | H13-O1-N2-C3 -123°; O1-N2-C3-C4 -162° | 0.0 |
| 2 | H13-O1-N2-C3 -125°; O1-N2-C3-C4 -165° | 4.2 |
| 3 | H13-O1-N2-C3 -125°; O1-N2-C3-C4 -57° | 5.8 |
| 4 | H13-O1-N2-C3 126°; O1-N2-C3-C4 -75° | 7.7 |
| 5 | H13-O1-N2-C3 -124°; O1-N2-C3-C4 -165° | 9.7 |